## Enthalpies of isomers, computed (gas phase, 298.15 K)

### C7H12N2 (±0.4 kcal/mol)

isomer	relative enthalpy (kcal/mol)
N#C[C@H]1CCCC[C@@H]1N	0.0
CC(C)C(=N)CCC#N	10.9
N#C[C@H](CCN)C1CC1	28.9
CC(C)N1C=CNC=C1	34.4
CN(C)C/C=C/CC#N	33.9
CN(C)N1C=CC=CC1	57.3
CC(C)Nc1cc[nH]c1	12.6
C1C[C@]23N[C@H]2CC[C@@H]3N1	31.8

### C8H14FN (±0.2 kcal/mol)

isomer	relative enthalpy (kcal/mol)
CN(C)[C@H]1C[C@H]1/C=C/CF	0.0
CN(C)[C@H]1C[C@@H]1/C=C/CF	0.5
CN(C)[C@H]1C[C@H]1/C=C\CF	1.8
CN(C)[C@H]1C[C@@H]1/C=C\CF	1.6

### C7H13ClN2O4 (±0.2 kcal/mol)

isomer	relative enthalpy (kcal/mol)
C[C@]1(Cl)CO[C@](C)(N)[C@@H](O)[C@@H]1[N+](=O)[O-]	0.0
C[C@@]1(Cl)CO[C@](C)(N)[C@@H](O)[C@H]1[N+](=O)[O-]	1.8
C[C@]1(Cl)CO[C@](C)(N)[C@@H](O)[C@H]1[N+](=O)[O-]	3.7
C[C@@]1(Cl)CO[C@](C)(N)[C@H](O)[C@@H]1[N+](=O)[O-]	2.7